# Computed tautomeric equilibria (gas phase, 298.15 K, machine-learned potential, ±0.016 eV)

tautomer A: tautomer B, ΔH (A to B) (eV), ΔG (A to B) (eV), B at equilibrium (%)
- C=CCc1ccn[nH]1: C=CCc1cc[nH]n1, -0.001, -0.003, 53
- C=Cc1cc(F)[nH]n1: C=Cc1cc(F)n[nH]1, -0.120, -0.127, >99
- CC=C1C=C(F)N=N1: C=Cc1cc(F)n[nH]1, -0.847, -0.844, >99
- CC=C1CC(=S)N=N1: C=Cc1cc(S)[nH]n1, -1.011, -1.008, >99
- C=CC1=NNC(=S)C1: C=Cc1cc(S)[nH]n1, -0.242, -0.267, >99
- C=Cc1cc(S)n[nH]1: C=Cc1cc(S)[nH]n1, -0.027, -0.015, 64
- C=Cc1cc(=S)[nH][nH]1: C=Cc1cc(S)[nH]n1, -0.498, -0.528, >99
- CC#Cc1cc[nH]n1: CC#Cc1ccn[nH]1, -0.047, -0.049, 87
- CC(C)c1cc[nH]n1: CC(C)c1ccn[nH]1, 0.029, 0.029, 25
- CCc1cc(S)n[nH]1: CCc1cc(S)[nH]n1, -0.016, -0.010, 59
- CCC1=NNC(=S)C1: CCc1cc(S)[nH]n1, -0.265, -0.283, >99
- CCc1cc(=S)[nH][nH]1: CCc1cc(S)[nH]n1, -0.468, -0.494, >99
- CCC1=NN=C(S)C1: CCc1cc(S)[nH]n1, -0.686, -0.692, >99
- CCc1ccn[nH]1: CCc1cc[nH]n1, -0.019, -0.017, 66
- CCc1cc[nH]n1: CCc1ccn[nH]1, 0.019, 0.017, 34
- CN(C)c1ccn[nH]1: CN(C)c1cc[nH]n1, -0.108, -0.108, 99
- CN(C)c1cc[nH]n1: CN(C)c1ccn[nH]1, 0.108, 0.108, 1
- COCc1ccn[nH]1: COCc1cc[nH]n1, -0.001, -0.003, 53